# Deprotonation enthalpies of NC(=O)c1cccc(NC(=O)CC=O)c1 (calculated, gas phase, 298.15 K, ±0.6 kcal/mol)

ion formed: atom, deprotonation enthalpy (kcal/mol)
- NC(=O)c1cccc(NC(=O)[CH-]C=O)c1: C, 324.3
- NC(=O)c1cccc([N-]C(=O)CC=O)c1: N, 335.9
- [NH-]C(=O)c1cccc(NC(=O)CC=O)c1: N, 350.0